**Geometry (computed, gas phase, Å, at the energy minimum)**

**CN(C)CCc1ccc([N+](=O)[O-])cc1, C10H14N2O2**

28
CN(C)CCc1ccc([N+](=O)[O-])cc1 C10H14N2O2
H -3.6073 -1.6991 -0.5918
C -1.0299 -0.9737 -0.4627
N 2.6222 3.1242 2.8461
H -2.3461 -2.3658 -3.2002
H 2.8477 0.4838 2.9317
C 2.0554 2.1699 1.8867
C 1.3294 2.6547 0.8103
H -1.6574 -0.0645 -0.4603
H -2.6413 -2.8711 0.3292
C -1.8886 -1.5592 -2.6305
H -3.2619 -3.3036 -1.2671
H -2.5728 -0.6956 -2.6432
O 2.4141 4.3133 2.6534
H 0.9821 -1.5192 -0.9408
H 1.8983 -1.1395 1.2984
O 3.2690 2.6734 3.7802
H 0.3778 -0.1678 -1.8931
H -0.9934 -1.3355 0.5665
C 1.7363 -0.0782 1.1649
C 1.0016 0.3710 0.0663
H 0.2414 2.1033 -0.9461
H 1.1901 3.7178 0.6952
C -2.8479 -2.4929 -0.6704
C 0.3883 -0.6060 -0.8954
C 2.2712 0.8149 2.0826
N -1.6172 -2.0207 -1.2807
H -0.9669 -1.2775 -3.1334
C 0.8060 1.7436 -0.0960

Rotational constants (GHz): 2.222, 0.244, 0.235

**C=C/C=C(/N)C(=O)F, C5H6FNO**

14
C=C/C=C(/N)C(=O)F C5H6FNO
H 1.4055 -0.7461 -0.2063
H 0.6156 0.7178 -3.4850
H 1.8129 -0.2911 -2.5031
H -0.8258 0.9369 -1.5422
H -0.1180 -0.5979 2.9650
H 1.2701 -1.0393 2.1243
O -2.0093 0.4817 2.3369
C -1.5100 0.3933 1.2621
C -0.2080 -0.2423 0.9799
C 0.4519 -0.2258 -0.2032
N 0.2724 -0.9213 2.0950
F -2.1354 0.8913 0.1868
C 0.0935 0.3797 -1.4662
C 0.8846 0.2632 -2.5439

Rotational constants (GHz): 3.624, 1.404, 1.015

**COC(=O)[C@@H]1C[C@H](CO)OC1=O, C7H10O5**

22
COC(=O)[C@@H]1C[C@H](CO)OC1=O C7H10O5
H 0.2957 1.4691 -0.3617
C 2.8392 1.4342 0.3656
O -1.6377 0.2653 -1.4274
H 3.8118 1.0161 0.6363
C 1.7474 0.5561 0.9353
H -4.1241 -0.4151 -1.0539
O 1.8798 -0.7473 0.3258
H 2.8261 0.7321 -1.4330
C 0.3231 0.9941 0.6176
O 2.7219 1.5971 -1.0286
C 0.6660 -1.2990 0.0893
H 2.7592 2.4267 0.8077
C -1.5829 -0.3655 -0.4048
H -4.2933 -2.0762 -0.4166
C -0.4192 -0.3294 0.5549
H 1.9023 0.4343 2.0102
C -3.6262 -1.3668 -0.8909
O 0.5271 -2.3754 -0.4056
O -2.5305 -1.2033 0.0201
H -0.0707 1.6785 1.3645
H -3.2641 -1.7515 -1.8400
H -0.7512 -0.6740 1.5350

Rotational constants (GHz): 1.954, 0.551, 0.499

**CC(C)(C)[C@H]1CC[C@@H](CF)CC1, C11H21F**

33
CC(C)(C)[C@H]1CC[C@@H](CF)CC1 C11H21F
H -0.8010 -1.4062 2.7695
H 2.0094 -0.9678 -2.7090
H 0.8000 -1.2245 0.8871
H 0.3260 1.5292 -2.6490
H -1.6925 1.9004 1.1758
H -0.2016 -2.0239 -3.2421
C 0.9146 0.6761 3.0305
C 1.6442 -0.6630 -1.7271
H -0.2342 2.7115 1.7118
C -0.5195 -1.7793 -2.2276
H -0.2411 -2.6141 -1.5867
C -0.1944 0.5912 -2.8356
H 1.2156 1.6587 3.3956
H -1.6082 -1.6963 -2.2273
H -1.5386 0.0698 -0.5656
F 0.9969 -0.2083 4.1021
H -0.1097 2.0879 -0.6691
C -0.4557 -0.0374 -0.4089
H -2.0397 -0.6104 1.8145
C -0.9621 -0.6564 1.9946
H 0.1095 0.2385 -3.8220
H -1.2665 0.7956 -2.8673
H -1.1391 1.0124 3.3307
H 1.9275 -1.4386 -1.0158
H 1.6340 0.3398 2.2847
C -0.5013 0.7112 2.4957
C -0.6294 1.7483 1.3795
C -0.2672 -1.0758 0.7009
C 0.0586 1.3187 0.0838
C 0.1285 -0.4675 -1.7785
H -0.6643 -2.0422 0.3930
H 2.1617 0.2573 -1.4559
H 1.1396 1.2652 0.2377

Rotational constants (GHz): 1.726, 0.498, 0.472

**CC(C)(C)[C@H]1CC[C@H](CF)CC1, C11H21F**

33
CC(C)(C)[C@H]1CC[C@H](CF)CC1 C11H21F
H -2.5046 -0.6443 0.0384
H -0.1869 2.7225 1.5825
H 0.9006 2.3211 -2.0201
C 0.0349 0.5060 -0.1887
C -1.7559 -1.0265 0.7368
C -0.7471 0.0732 1.0547
H 1.2569 -0.4564 -1.7030
H 1.4514 -1.1159 -0.0879
H -0.7003 0.8637 -0.9229
H 2.3263 1.3471 -1.6425
H -0.9892 -1.4676 -1.8826
H 1.6873 1.0796 2.0372
C 1.6545 2.1130 -1.2583
H 2.7195 0.5255 0.7139
C -1.0810 -2.2419 0.1117
H 0.2271 -2.6888 -1.5454
H -2.2877 -1.3204 1.6450
H 0.8629 3.7722 0.6412
C 0.2128 2.8980 0.5849
C -0.2897 -1.8240 -1.1222
H -0.0470 -0.2954 1.8109
H -0.6196 3.1395 -0.0790
H 2.2420 3.0200 -1.1096
C -2.0709 -3.3396 -0.1997
C 0.9985 1.6943 0.0597
H -2.6228 -3.6405 0.6916
H -1.2708 0.9217 1.4936
F -3.0077 -2.9006 -1.1319
H 2.7486 2.2137 1.2097
C 2.0984 1.3495 1.0646
H -0.3814 -2.6651 0.8443
H -1.5743 -4.2101 -0.6305
C 0.7152 -0.7237 -0.7963

Rotational constants (GHz): 2.014, 0.449, 0.427